Conformers (computed, isolated molecules, atoms numbered as in the SMILES, hydrogens last, from a machine-learned potential, ±0.004 eV)

COC[C@@H](C)n1nnc2cccc(N(C)CC(C)C)c21

conformer,shape,ΔE (eV)
1,C1-O2-C3-C4 -176°; O2-C3-C4-C5 69°; C3-C4-N6-N7 -42°; C12-C13-N14-C15 105°; C13-N14-C16-C17 -164°,0.000
2,C1-O2-C3-C4 -89°; O2-C3-C4-C5 166°; C3-C4-N6-N7 -60°; C12-C13-N14-C15 98°; C13-N14-C16-C17 -63°,0.038
3,C1-O2-C3-C4 -82°; O2-C3-C4-C5 172°; C3-C4-N6-N7 -65°; C12-C13-N14-C15 61°; C13-N14-C16-C17 -71°,0.134
4,C1-O2-C3-C4 170°; O2-C3-C4-C5 58°; C3-C4-N6-N7 109°; C12-C13-N14-C15 77°; C13-N14-C16-C17 -174°,0.140
5,C1-O2-C3-C4 -171°; O2-C3-C4-C5 -170°; C3-C4-N6-N7 120°; C12-C13-N14-C15 -87°; C13-N14-C16-C17 52°,0.211

CO[C@@H]1CC[C@@H](CN[C@@H]2CCC[C@H](C)O2)OC1

conformer,shape,ΔE (eV)
1,C1-O2-C3-C4 -70°; C5-C6-C7-N8 50°; C6-C7-N8-C9 71°; C7-N8-C9-C10 -172°; O2 on C3 equatorial; C7 on C6 equatorial; N8 on C9 equatorial; C14 on C13 equatorial,0.000
2,C1-O2-C3-C4 -160°; C5-C6-C7-N8 -180°; C6-C7-N8-C9 57°; C7-N8-C9-C10 179°,0.090
3,C1-O2-C3-C4 -161°; C5-C6-C7-N8 177°; C6-C7-N8-C9 54°; C7-N8-C9-C10 -178°,0.090
4,C1-O2-C3-C4 -162°; C5-C6-C7-N8 -161°; C6-C7-N8-C9 -48°; C7-N8-C9-C10 -161°,0.125
5,C1-O2-C3-C4 -65°; C5-C6-C7-N8 -96°; C6-C7-N8-C9 65°; C7-N8-C9-C10 56°,0.151

O=C[C@@H](/C=C\C(F)(F)F)C(F)(F)F

conformer,shape,ΔE (eV)
1,O1-C2-C3-C4 8°; C2-C3-C4-C5 -142°; C4-C5-C6-F7 118°; C2-C3-C10-F11 178°,0.000
2,O1-C2-C3-C4 18°; C2-C3-C4-C5 -83°; C4-C5-C6-F7 126°; C2-C3-C10-F11 178°,0.009
3,O1-C2-C3-C4 50°; C2-C3-C4-C5 40°; C4-C5-C6-F7 -110°; C2-C3-C10-F11 172°,0.154

CN[C@@H]1C[C@@H]2CC[C@@H]21

conformer,shape,ΔE (eV)
1,C1-N2-C3-C4 169°,0.000
2,C1-N2-C3-C4 -73°,0.030
3,C1-N2-C3-C4 -66°,0.032
4,C1-N2-C3-C4 69°,0.171
5,C1-N2-C3-C4 48°,0.178

CC(C)CC(=O)OC(C)C

conformer,shape,ΔE (eV)
1,C1-C2-C4-C5 170°; C2-C4-C5-O6 -22°; C4-C5-O7-C8 178°; C5-O7-C8-C9 82°,0.000
2,C1-C2-C4-C5 -173°; C2-C4-C5-O6 53°; C4-C5-O7-C8 180°; C5-O7-C8-C9 -81°,0.003
3,C1-C2-C4-C5 -58°; C2-C4-C5-O6 110°; C4-C5-O7-C8 177°; C5-O7-C8-C9 156°,0.009
4,C1-C2-C4-C5 180°; C2-C4-C5-O6 119°; C4-C5-O7-C8 179°; C5-O7-C8-C9 81°,0.013
5,C1-C2-C4-C5 62°; C2-C4-C5-O6 83°; C4-C5-O7-C8 178°; C5-O7-C8-C9 -80°,0.043

NC(N)C(=O)NCCl

conformer,shape,ΔE (eV)
1,H9-N1-C2-N3 84°; N1-C2-N3-H12 36°; N1-C2-C4-O5 37°; C2-C4-N6-C7 -171°; C4-N6-C7-Cl8 92°,0.000
2,H9-N1-C2-N3 -67°; N1-C2-N3-H12 -60°; N1-C2-C4-O5 23°; C2-C4-N6-C7 175°; C4-N6-C7-Cl8 -89°,0.045
3,H9-N1-C2-N3 -56°; N1-C2-N3-H12 179°; N1-C2-C4-O5 -157°; C2-C4-N6-C7 169°; C4-N6-C7-Cl8 -90°,0.058
4,H9-N1-C2-N3 86°; N1-C2-N3-H12 -65°; N1-C2-C4-O5 17°; C2-C4-N6-C7 6°; C4-N6-C7-Cl8 82°,0.158